Bonds broken and formed (calculated, gas phase, 298.15 K, bond dissociation enthalpies in kJ/mol, ±2 kJ/mol):

O=C1C=CCCC1 + chloromethane, CCl -> CC1CCC=CC1=O + hydrogen chloride, Cl: ΔH -39 kJ/mol
  broken: C-H in O=C1C=CCCC1 388, C-Cl in chloromethane, CCl 350
  formed: C-C in CC1CCC=CC1=O 346, H-Cl in hydrogen chloride, Cl 431

COC(=O)c1ccc2cc(OC)oc2c1 + hydrogen sulfide, S -> methanethiol, CS + COc1cc2ccc(C(=O)O)cc2o1: ΔH -23 kJ/mol
  broken: C-O in COC(=O)c1ccc2cc(OC)oc2c1 364, S-H in hydrogen sulfide, S 380
  formed: C-S in methanethiol, CS 311, O-H in COc1cc2ccc(C(=O)O)cc2o1 456

SCOCOc1ccccc1 + methane, C -> COCOCS + benzene, c1ccccc1: ΔH 39 kJ/mol
  broken: O-C in SCOCOc1ccccc1 419, C-H in methane, C 438
  formed: O-C in COCOCS 347, C-H in benzene, c1ccccc1 471